Acidities, calculated (gas phase, 298.15 K, machine-learned potential, ±0.6 kcal/mol)

COc1ccc(P(=O)(O)O)cc1:

ion formed,atom,deprotonation enthalpy (kcal/mol)
COc1ccc(P(=O)([O-])O)cc1,O,329.1

CS(=O)(=O)Oc1ccc(C(=O)O)cc1:

ion formed,atom,deprotonation enthalpy (kcal/mol)
CS(=O)(=O)Oc1ccc(C(=O)[O-])cc1,O,332.3
[CH2-]S(=O)(=O)Oc1ccc(C(=O)O)cc1,C,348.3

CS(=O)(=O)Oc1ccc(C(N)=O)cc1:

ion formed,atom,deprotonation enthalpy (kcal/mol)
CS(=O)(=O)Oc1ccc(C([NH-])=O)cc1,N,346.1
[CH2-]S(=O)(=O)Oc1ccc(C(N)=O)cc1,C,349.5

CS(=O)(=O)c1ccc(N[N+](=O)[O-])cc1:

ion formed,atom,deprotonation enthalpy (kcal/mol)
CS(=O)(=O)c1ccc([N-][N+](=O)[O-])cc1,N,319.9
[CH2-]S(=O)(=O)c1ccc(N[N+](=O)[O-])cc1,C,356.6

CS(=O)(=O)c1ccc([N+](=O)[O-])cc1:

ion formed,atom,deprotonation enthalpy (kcal/mol)
[CH2-]S(=O)(=O)c1ccc([N+](=O)[O-])cc1,C,351.3